Geometry and vibrations, computed (isolated molecules, Å, at the energy minimum):

**CCNC(=O)CC(C)(C)C, C8H17NO**

Harmonic vibrations (cm^-1): 28, 55, 82, 106, 185, 217, 233, 267, 283, 297, 305, 319, 367, 394, 405, 418, 456, 469, 646, 720, 776, 816, 887, 928, 933, 951, 954, 963, 969, 1054, 1061, 1100, 1129, 1155, 1190, 1235, 1277, 1284, 1320, 1337, 1363, 1397, 1402, 1407, 1416, 1432, 1482, 1484, 1485, 1490, 1492, 1499, 1510, 1512, 1515, 1522, 1553, 1735, 3019, 3023, 3030, 3034, 3040, 3068, 3092, 3094, 3100, 3100, 3105, 3108, 3110, 3124, 3134, 3137, 3658
Zero-point energy: 641 kJ/mol
Entropy at 298.15 K (vibrations below 60 cm^-1 counted as 60): 453.4 J/(mol K)
Rotational constants (GHz): 2.351, 0.735, 0.708

27
C8H17NO
H 3.6876 -2.4299 -0.2509
H -2.3113 1.7711 1.6053
H -3.5259 0.7290 0.8579
O 0.9907 0.1933 -1.8498
H -0.7878 -0.2266 1.9927
H 1.7355 0.7146 1.1500
C 2.7936 -1.8594 -0.0015
C -0.3125 1.3591 -0.2010
C 3.0660 -0.3677 -0.1122
H -2.0422 -1.2507 1.2937
N 1.9008 0.4387 0.1998
H -0.4008 -1.3147 0.6522
C -1.1636 -0.6493 1.0579
H -0.0685 1.8967 0.7191
C 0.9035 0.6151 -0.7064
C -2.6320 1.3229 0.6633
H -0.5780 2.0970 -0.9590
C -1.5302 0.4513 0.0645
H 2.0012 -2.1425 -0.6916
H -2.3309 0.5966 -1.9444
H -2.9039 2.1280 -0.0205
H -1.2702 -0.7865 -1.7049
H 3.8673 -0.0674 0.5611
H -2.9079 -0.7979 -1.0254
C -2.0359 -0.1754 -1.2324
H 2.4891 -2.1260 1.0105
H 3.3665 -0.1195 -1.1279

**CCNC(=O)CC1CC1, C7H13NO**

Harmonic vibrations (cm^-1): 37, 71, 80, 120, 151, 220, 295, 324, 333, 441, 448, 493, 611, 678, 769, 792, 823, 842, 901, 914, 934, 959, 1020, 1052, 1082, 1105, 1139, 1144, 1157, 1182, 1206, 1227, 1264, 1292, 1315, 1344, 1397, 1417, 1426, 1465, 1476, 1485, 1499, 1513, 1519, 1562, 1738, 3041, 3042, 3068, 3100, 3111, 3125, 3137, 3139, 3150, 3161, 3226, 3243, 3646
Zero-point energy: 511 kJ/mol
Entropy at 298.15 K (vibrations below 60 cm^-1 counted as 60): 415.4 J/(mol K)
Rotational constants (GHz): 3.039, 0.893, 0.755

22
C7H13NO
H -2.0050 0.0663 0.6360
H 0.3392 1.8816 1.4635
H 1.0129 -0.0660 -0.0107
H 1.3911 -2.0391 -3.4281
C -0.3623 1.0643 1.5680
C -0.6840 0.5593 -0.9328
H -1.9190 1.7706 0.2615
C -0.8489 0.7969 2.9604
H 2.3338 -0.2492 -1.9536
H -0.2267 -1.1095 2.0101
C 0.8766 -1.7463 -2.5136
N 0.5941 0.1102 -0.9060
C -1.3096 0.8804 0.4140
C 0.1384 -0.1417 2.3236
H 0.9843 0.3639 -2.9078
H -0.1957 -1.8024 -2.6881
H 1.1516 -0.1347 2.6964
H -1.8661 0.4511 3.0699
C 1.2601 -0.3299 -2.1167
H 1.1415 -2.4552 -1.7297
O -1.3101 0.6945 -1.9717
H -0.4963 1.4349 3.7553

**CCNC(=O)CCCl, C5H10ClNO**

Harmonic vibrations (cm^-1): 28, 50, 79, 123, 196, 235, 311, 348, 405, 458, 471, 618, 690, 713, 776, 892, 911, 950, 996, 1045, 1101, 1131, 1160, 1190, 1226, 1279, 1328, 1337, 1386, 1402, 1420, 1474, 1485, 1487, 1500, 1510, 1563, 1747, 3044, 3055, 3072, 3102, 3112, 3114, 3129, 3142, 3172, 3650
Zero-point energy: 398 kJ/mol
Entropy at 298.15 K (vibrations below 60 cm^-1 counted as 60): 406.6 J/(mol K)
Rotational constants (GHz): 2.488, 1.040, 0.857

18
C5H10ClNO
H -0.2886 0.4195 -2.7657
H -0.4854 1.5286 0.3537
H 1.3948 1.8712 1.7738
H -1.4366 1.0220 -1.5627
H 0.7429 -1.1162 1.9157
Cl -2.3952 -1.4299 -0.3898
O 1.2330 -0.7642 -0.9038
C -0.7513 0.2091 -1.8000
C 0.8415 -0.1339 2.3728
N 0.3505 0.9876 0.2268
C -1.5031 -1.0997 -1.9064
H 2.2443 0.5919 0.9091
H -0.1199 0.1454 2.8024
C 0.3686 0.0879 -0.7851
C 1.2859 0.8816 1.3328
H 1.5705 -0.1976 3.1796
H -2.2397 -1.0795 -2.7024
H -0.8121 -1.9238 -2.0506

**CCNC(=O)CCc1ccccc1, C11H15NO**

Harmonic vibrations (cm^-1): 24, 31, 60, 79, 95, 130, 191, 221, 304, 326, 353, 394, 412, 443, 463, 500, 563, 626, 629, 711, 714, 764, 776, 783, 861, 892, 907, 928, 964, 988, 995, 1005, 1019, 1021, 1051, 1093, 1106, 1132, 1159, 1173, 1190, 1199, 1223, 1234, 1275, 1332, 1336, 1357, 1369, 1383, 1398, 1418, 1481, 1484, 1486, 1496, 1498, 1508, 1533, 1560, 1631, 1654, 1740, 3041, 3046, 3056, 3068, 3100, 3111, 3114, 3125, 3140, 3162, 3177, 3185, 3194, 3205, 3653
Zero-point energy: 634 kJ/mol
Entropy at 298.15 K (vibrations below 60 cm^-1 counted as 60): 473.1 J/(mol K)
Rotational constants (GHz): 1.101, 0.641, 0.502

28
C11H15NO
H -2.9818 -0.4186 -1.3152
N 0.9614 -0.1574 1.8582
C 0.3357 1.4677 -1.8592
C -1.4466 -0.4688 2.3322
H 1.2666 1.9982 -2.0201
H -1.6861 0.5295 1.9667
H 3.2309 -1.0368 -0.0961
O 1.0212 -2.2059 0.9041
H -3.0036 2.0269 -1.6935
H -2.1535 -0.7283 3.1197
H 2.3676 -0.2819 -2.2911
H 1.1683 0.8147 1.7179
C 0.3609 0.0889 -1.6410
H -1.5672 -1.1713 1.5104
C -0.8671 2.1646 -1.8783
C -0.0218 -0.5284 2.8594
C 1.3713 -1.0359 0.9115
C -2.0668 1.4880 -1.6797
C -0.8475 -0.5792 -1.4473
H -0.8687 3.2319 -2.0513
H 1.5100 -1.7111 -1.7151
H 0.2155 -1.5399 3.1813
C 1.6687 -0.6481 -1.5385
C 2.2963 -0.4780 -0.1499
H 2.5187 0.5740 0.0359
C -2.0535 0.1141 -1.4684
H 0.1066 0.1371 3.7119
H -0.8354 -1.6458 -1.2644

**CCNC(=O)CP(=O)(O)O, C4H10NO4P**

Harmonic vibrations (cm^-1): 34, 48, 86, 114, 138, 182, 230, 274, 295, 317, 356, 402, 427, 452, 459, 486, 630, 703, 738, 781, 808, 854, 901, 918, 950, 975, 1029, 1087, 1124, 1152, 1188, 1201, 1228, 1321, 1348, 1357, 1399, 1422, 1446, 1488, 1501, 1512, 1579, 1703, 3047, 3071, 3077, 3119, 3132, 3134, 3144, 3418, 3659, 3845
Zero-point energy: 414 kJ/mol
Entropy at 298.15 K (vibrations below 60 cm^-1 counted as 60): 445.7 J/(mol K)
Rotational constants (GHz): 2.529, 0.609, 0.598

20
C4H10NO4P
P -1.9779 -1.7631 -0.4059
H -2.5111 0.1451 0.8750
C -0.4020 0.2396 0.6217
H -0.7880 -2.0330 1.3098
O 0.1242 -0.5137 1.4414
H 3.6103 1.2323 0.0558
C 2.6073 0.9573 -0.2665
C -1.7877 -0.0330 0.0784
O -1.4988 -2.5458 0.8624
H 1.6756 2.7632 0.4818
O -0.8126 -1.9020 -1.4900
N 0.2094 1.3469 0.1752
H 2.5040 1.2110 -1.3205
H -0.2441 1.8848 -0.5402
H -1.1103 -2.4331 -2.2339
O -3.2899 -2.1409 -0.9108
H 2.4907 -0.1186 -0.1552
H 1.6732 1.4177 1.6195
H -2.0409 0.6015 -0.7685
C 1.5686 1.6837 0.5705

**CCNC(=O)CP(C)C, C6H14NOP**

Harmonic vibrations (cm^-1): 34, 44, 71, 89, 135, 189, 202, 216, 230, 267, 283, 312, 385, 446, 473, 615, 672, 697, 735, 764, 786, 808, 841, 899, 904, 946, 952, 968, 1092, 1121, 1158, 1184, 1218, 1290, 1319, 1334, 1342, 1396, 1416, 1448, 1465, 1469, 1476, 1480, 1486, 1499, 1514, 1562, 1739, 3027, 3029, 3040, 3048, 3070, 3111, 3112, 3117, 3117, 3124, 3127, 3129, 3137, 3615
Zero-point energy: 519 kJ/mol
Entropy at 298.15 K (vibrations below 60 cm^-1 counted as 60): 456.0 J/(mol K)
Rotational constants (GHz): 2.448, 0.736, 0.687

23
C6H14NOP
H -1.1157 2.2013 1.8285
H -2.4278 -1.4506 -0.8234
H -2.1064 -2.1977 0.7505
H -0.6154 -2.7781 -1.8579
P 0.8900 1.0299 1.1304
H 2.3038 0.2667 -0.6785
H -0.2771 -3.5662 -0.3189
H 1.1730 1.4965 -1.2725
C -0.6434 -2.6493 -0.7781
C -2.0643 -2.3488 -0.3279
H -0.7458 2.5634 0.1276
C -0.7647 1.7807 0.8870
N 0.2876 -1.5880 -0.4434
H -2.7268 -3.1751 -0.5838
H 1.6809 3.0240 2.2501
H 1.7126 3.2540 0.4904
O -0.2894 -0.2958 -2.2082
C 1.2717 0.6201 -0.6330
C 1.9069 2.5463 1.2975
H 0.7082 -1.5769 0.4704
C 0.3488 -0.4488 -1.1799
H 2.9636 2.2825 1.2956
H -1.4702 1.0097 0.5777